Bonds broken and formed, calculated (gas phase, 298.15 K, bond dissociation enthalpies in kJ/mol, ±1.9 kJ/mol)

C#CCCC(=O)O + C -> C#CC(C)CC(=O)O + [H][H]: ΔH 47.9 kJ/mol
  broken: C-H in C#CCCC(=O)O 375.2, C-H in C 438.0
  formed: C-C in C#CC(C)CC(=O)O 329.9, H-H in [H][H] 435.4

C#CCNC(C)=O + BrBr -> CC(=O)NCBr + C#CBr: ΔH 10.7 kJ/mol
  broken: C-C in C#CCNC(C)=O 486.7, Br-Br in BrBr 192.5
  formed: C-Br in CC(=O)NCBr 269.9, C-Br in C#CBr 398.6

C#CCP(C)C + CCl -> C + C#CC(Cl)P(C)C: ΔH -3.5 kJ/mol
  broken: H-C in C#CCP(C)C 365.0, C-Cl in CCl 349.7
  formed: H-C in C 438.0, C-Cl in C#CC(Cl)P(C)C 280.2